# Bond strengths (computed, gas phase, 298.15 K, some bonds left out, from a machine-learned potential, ±2 kJ/mol)

## CC(=O)NC1CCCC(N(C)C)N1

bond: radicals formed | bond dissociation enthalpy (kJ/mol)
- N-H: CC(=O)[N]C1CCCC(N(C)C)N1 + hydrogen atom, [H] | 450.1
- C-H: CC(=O)NC1C[CH]CC(N(C)C)N1 + hydrogen atom, [H] | 413.3
- C-H: [CH2]C(=O)NC1CCCC(N(C)C)N1 + hydrogen atom, [H] | 411.7
- C-N: acetyl radical, C[C]=O + CN(C)C1CCCC([NH])N1 | 408.8
- N-H: CC(=O)NC1CCCC(N(C)C)[N]1 + hydrogen atom, [H] | 397.1
- C-N: CC([NH])=O + CN(C)C1CCC[CH]N1 | 386.6
- C-H: CC(=O)NC1CCC[C](N(C)C)N1 + hydrogen atom, [H] | 382.7
- C-H: CC(=O)N[C]1CCCC(N(C)C)N1 + hydrogen atom, [H] | 378.4
- C-C: methyl radical, [CH3] + CN(C)C1CCCC(N[C]=O)N1 | 370.1
- C-N: CC(=O)NC1CCC[CH]N1 + C[N]C | 317.3

## CC(=O)NC1CCCC(N)N1

- C-H: CC(=O)NC1[CH]CCC(N)N1 + hydrogen atom, [H] | 424.5
- N-H: CC(=O)NC1CCCC([NH])N1 + hydrogen atom, [H] | 424.5
- C-H: CC(=O)NC1CC[CH]C(N)N1 + hydrogen atom, [H] | 422.3
- C-H: CC(=O)NC1C[CH]CC(N)N1 + hydrogen atom, [H] | 414.6
- C-H: [CH2]C(=O)NC1CCCC(N)N1 + hydrogen atom, [H] | 411.8
- C-N: acetyl radical, C[C]=O + [NH]C1CCCC(N)N1 | 406.1
- N-H: CC(=O)NC1CCCC(N)[N]1 + hydrogen atom, [H] | 394.0
- C-N: CC([NH])=O + NC1CCC[CH]N1 | 383.3
- C-H: CC(=O)NC1CCC[C](N)N1 + hydrogen atom, [H] | 381.3
- C-H: CC(=O)N[C]1CCCC(N)N1 + hydrogen atom, [H] | 374.7
- C-C: methyl radical, [CH3] + NC1CCCC(N[C]=O)N1 | 368.3
- C-N: CC(=O)NC1CCC[CH]N1 + amino radical, [NH2] | 349.2

## CC(=O)NC1CCCC(NC(C)=O)N1

- N-H: CC(=O)[N]C1CCCC(NC(C)=O)N1 + hydrogen atom, [H] | 454.9
- C-H: CC(=O)NC1[CH]CCC(NC(C)=O)N1 + hydrogen atom, [H] | 423.4
- C-H: [CH2]C(=O)NC1CCCC(NC(C)=O)N1 + hydrogen atom, [H] | 411.6
- C-H: CC(=O)NC1C[CH]CC(NC(C)=O)N1 + hydrogen atom, [H] | 411.4
- C-N: acetyl radical, C[C]=O + CC(=O)NC1CCCC([NH])N1 | 409.1
- N-H: CC(=O)NC1CCCC(NC(C)=O)[N]1 + hydrogen atom, [H] | 399.1
- C-N: CC([NH])=O + CC(=O)NC1CCC[CH]N1 | 390.6
- C-H: CC(=O)N[C]1CCCC(NC(C)=O)N1 + hydrogen atom, [H] | 375.4
- C-C: methyl radical, [CH3] + CC(=O)NC1CCCC(N[C]=O)N1 | 369.2